Tautomers (calculated, isolated molecules, 298.15 K, from a machine-learned potential, ±0.6 kcal/mol)

tautomer A	tautomer B	ΔH (A to B) (kcal/mol)	ΔG (A to B) (kcal/mol)
Cc1cccc(C(=O)CN)c1	Cc1cccc(C(O)=CN)c1	7.1	7.7
Cc1cccc(C(=O)CN)c1	Cc1cccc(C(O)C=N)c1	9.1	9.9
Cc1cccc(C(=O)CO)c1	Cc1cccc(C(O)C=O)c1	5.9	5.8
Cc1cccc(C(=O)CO)c1	Cc1cccc(C(O)=CO)c1	10.6	10.2
Cc1cccc(C(=O)CS(C)(=O)=O)c1	Cc1cccc(C(O)=CS(C)(=O)=O)c1	4.0	4.4
Cc1cccc(C(=O)CS)c1	Cc1cccc(C(O)C=S)c1	14.4	14.8
Cc1cccc(C(=O)CS)c1	Cc1cccc(C(O)=CS)c1	5.9	6.1
N#CCC(=O)c1cccc(C#N)c1	N#CC=C(O)c1cccc(C#N)c1	2.5	2.6
N#CCC(=O)c1cccc(CN)c1	N#CC=C(O)c1cccc(CN)c1	3.4	3.7
N#CCC(=O)c1cccc(CO)c1	N#CC=C(O)c1cccc(CO)c1	3.6	3.7
N#CCC(=O)c1cccc(Cc2ccccc2)c1	N#CC=C(O)c1cccc(Cc2ccccc2)c1	3.6	3.7
N#CCC(=O)c1cccc(Cl)c1	N#CC=C(O)c1cccc(Cl)c1	2.8	2.9
N#Cc1cccc(C(=O)CBr)c1	N#Cc1cccc(C(O)=CBr)c1	6.8	6.8
N#Cc1cccc(C(=O)CC(N)=O)c1	N#Cc1cccc(C(O)=CC(N)=O)c1	-1.9	-1.5
N#Cc1cccc(C(=O)CC(N)=O)c1	N#Cc1cccc(C(=O)CC(=N)O)c1	13.6	13.8
N#Cc1cccc(C(=O)CC(N)=O)c1	N#Cc1cccc(C(=O)C=C(N)O)c1	2.1	2.5
N#Cc1cccc(C(=O)CC(N)=O)c1	N#Cc1cccc(C(O)=CC(=N)O)c1	12.3	13.4
N#Cc1cccc(C(=O)CCO)c1	N#Cc1cccc(C(O)=CCO)c1	10.0	9.7